**Conformers of CS(=O)(=O)/C=C/C=C/c1cccs1 (calculated, isolated molecules, atoms numbered as in the SMILES, hydrogens last, from a machine-learned potential, ±0.4 kJ/mol)**

conformer: shape | relative energy (kJ/mol)
- 1: C1-S2-C5-C6 -113°; C5-C6-C7-C8 179°; C7-C8-C9-C10 179° | 0.0
- 2: C1-S2-C5-C6 113°; C5-C6-C7-C8 -180°; C7-C8-C9-C10 2° | 4.8